Computed conformers of CCCC(=O)Nc1c(CO)oc(CN)c1B(O)O (isolated molecules, atoms numbered as in the SMILES, hydrogens last, ±0.4 kJ/mol):

conformer: shape, relative energy (kJ/mol)
1: C1-C2-C3-C4 -66°; C2-C3-C4-O5 -46°; C3-C4-N6-C7 169°; C4-N6-C7-C8 42°; C7-C8-C9-O10 101°; hydrogen bond N6-H···O18 2.07 Å; hydrogen bond O17-H···N14 1.81 Å, 0.0
2: C1-C2-C3-C4 -67°; C2-C3-C4-O5 -43°; C3-C4-N6-C7 176°; C4-N6-C7-C8 54°; C7-C8-C9-O10 114°; hydrogen bond O17-H···N14 1.85 Å, 24.8
3: C1-C2-C3-C4 -176°; C2-C3-C4-O5 54°; C3-C4-N6-C7 -176°; C4-N6-C7-C8 63°; C7-C8-C9-O10 -14°; hydrogen bond O10-H···O5 1.99 Å, 34.0
4: C1-C2-C3-C4 177°; C2-C3-C4-O5 -55°; C3-C4-N6-C7 172°; C4-N6-C7-C8 -117°; C7-C8-C9-O10 24°; hydrogen bond O18-H···O5 1.78 Å, 37.7
5: C1-C2-C3-C4 -63°; C2-C3-C4-O5 -60°; C3-C4-N6-C7 -166°; C4-N6-C7-C8 -47°; C7-C8-C9-O10 -112°; hydrogen bond N6-H···O17 2.13 Å, 44.5